## Computed conformers of CC#CN1CN[C@H]2[C@H]1NCC[C@@]2(OC[C@@H](O)OC1CCC1)C(=O)O (isolated molecules, atoms numbered as in the SMILES, hydrogens last, ±0.4 kJ/mol)

conformer: shape | energy above the lowest (kJ/mol)
- 1: C11-C12-O13-C14 -163°; C12-O13-C14-C15 -88°; O13-C14-C15-O16 -49°; C14-C15-O16-H41 51°; C14-C15-O17-C18 166°; hydrogen bond N6-H···O23 2.19 Å | 0.0
- 2: C11-C12-O13-C14 57°; C12-O13-C14-C15 150°; O13-C14-C15-O16 57°; C14-C15-O16-H41 55°; C14-C15-O17-C18 171°; N6 on C7 equatorial; N4 on C8 equatorial; O13 on C12 equatorial; C22 on C12 axial | 6.4
- 3: C11-C12-O13-C14 -162°; C12-O13-C14-C15 -87°; O13-C14-C15-O16 76°; C14-C15-O16-H41 -165°; C14-C15-O17-C18 173°; N6 on C7 equatorial; N4 on C8 equatorial; O13 on C12 equatorial; C22 on C12 axial | 8.9
- 4: C11-C12-O13-C14 -165°; C12-O13-C14-C15 -85°; O13-C14-C15-O16 80°; C14-C15-O16-H41 -168°; C14-C15-O17-C18 -55°; N6 on C7 equatorial; N4 on C8 equatorial; O13 on C12 equatorial; C22 on C12 axial | 16.9
- 5: C11-C12-O13-C14 -96°; C12-O13-C14-C15 78°; O13-C14-C15-O16 44°; C14-C15-O16-H41 35°; C14-C15-O17-C18 168°; N6 on C7 equatorial; N4 on C8 equatorial; O13 on C12 equatorial; C22 on C12 axial | 18.0